Calculated conformers (isolated molecules, atoms numbered as in the SMILES, hydrogens last, ±0.1 kcal/mol):

O=C(/C=C\[C@@H](O)CF)c1ccc(C(F)(F)F)cc1:

| conformer | shape | energy above the lowest (kcal/mol) |
| --- | --- | --- |
| 1 | O1-C2-C3-C4 -24°; C3-C4-C5-O6 74°; C4-C5-O6-H22 -70°; C4-C5-C7-F8 57°; O1-C2-C9-C10 163°; hydrogen bond O6-H···O1 1.96 Å | 0.00 |
| 2 | O1-C2-C3-C4 -27°; C3-C4-C5-O6 75°; C4-C5-O6-H22 -70°; C4-C5-C7-F8 58°; O1-C2-C9-C10 -16°; hydrogen bond O6-H···O1 1.97 Å | 0.03 |
| 3 | O1-C2-C3-C4 24°; C3-C4-C5-O6 152°; C4-C5-O6-H22 171°; C4-C5-C7-F8 -174°; O1-C2-C9-C10 16° | 0.12 |
| 4 | O1-C2-C3-C4 11°; C3-C4-C5-O6 41°; C4-C5-O6-H22 -66°; C4-C5-C7-F8 58°; O1-C2-C9-C10 18°; hydrogen bond O6-H···O1 1.82 Å | 1.01 |
| 5 | O1-C2-C3-C4 5°; C3-C4-C5-O6 158°; C4-C5-O6-H22 77°; C4-C5-C7-F8 -65°; O1-C2-C9-C10 161° | 1.34 |

COCC(O)(O)CCC(C)=O:

| conformer | shape | energy above the lowest (kcal/mol) |
| --- | --- | --- |
| 1 | C1-O2-C3-C4 -180°; O2-C3-C4-O5 -177°; C3-C4-O5-H17 -162°; C3-C4-O6-H18 -63°; C3-C4-C7-C8 -155°; hydrogen bond O5-H···O11 1.83 Å | 0.00 |
| 2 | C1-O2-C3-C4 179°; O2-C3-C4-O5 -66°; C3-C4-O5-H17 -166°; C3-C4-O6-H18 -52°; C3-C4-C7-C8 -150°; hydrogen bond O5-H···O11 1.86 Å; hydrogen bond O6-H···O2 2.21 Å | 0.04 |
| 3 | C1-O2-C3-C4 -88°; O2-C3-C4-O5 73°; C3-C4-O5-H17 -161°; C3-C4-O6-H18 -76°; C3-C4-C7-C8 -153°; hydrogen bond O5-H···O11 1.81 Å | 0.19 |
| 4 | C1-O2-C3-C4 -92°; O2-C3-C4-O5 -49°; C3-C4-O5-H17 42°; C3-C4-O6-H18 174°; C3-C4-C7-C8 -75°; hydrogen bond O5-H···O2 2.17 Å; hydrogen bond O6-H···O11 2.20 Å | 0.74 |
| 5 | C1-O2-C3-C4 -96°; O2-C3-C4-O5 59°; C3-C4-O5-H17 -102°; C3-C4-O6-H18 -96°; C3-C4-C7-C8 41°; hydrogen bond O5-H···O11 1.83 Å | 1.21 |

CN[C@@H]1[C@@H](F)CCC[C@]1(NC(C)=O)[C@@H](O)c1ccc(Br)cc1:

| conformer | shape | energy above the lowest (kcal/mol) |
| --- | --- | --- |
| 1 | C1-N2-C3-C4 -82°; C8-C9-N10-C11 -58°; C9-N10-C11-C12 171°; C8-C9-C14-O15 44°; C9-C14-O15-H40 43°; N2 on C3 axial; F5 on C4 axial; N10 on C9 axial; C14 on C9 equatorial; hydrogen bond O15-H···O13 1.72 Å | 0.00 |
| 2 | C1-N2-C3-C4 -67°; C8-C9-N10-C11 -174°; C9-N10-C11-C12 172°; C8-C9-C14-O15 -83°; C9-C14-O15-H40 -69°; N2 on C3 equatorial; F5 on C4 equatorial; N10 on C9 equatorial; C14 on C9 axial; hydrogen bond N2-H···O13 1.91 Å; hydrogen bond O15-H···N2 2.00 Å | 1.01 |
| 3 | C1-N2-C3-C4 -95°; C8-C9-N10-C11 -52°; C9-N10-C11-C12 171°; C8-C9-C14-O15 -177°; C9-C14-O15-H40 -56°; N2 on C3 axial; F5 on C4 axial; N10 on C9 axial; C14 on C9 equatorial | 2.53 |
| 4 | C1-N2-C3-C4 -134°; C8-C9-N10-C11 -179°; C9-N10-C11-C12 176°; C8-C9-C14-O15 -56°; C9-C14-O15-H40 -63°; hydrogen bond O15-H···N2 1.88 Å | 2.81 |
| 5 | C1-N2-C3-C4 -128°; C8-C9-N10-C11 55°; C9-N10-C11-C12 177°; C8-C9-C14-O15 167°; C9-C14-O15-H40 47°; hydrogen bond O15-H···N2 1.86 Å | 3.85 |